## Electron affinities of radicals, calculated (gas phase, 298.15 K, ±0.5 kcal/mol)

radical	anion	electron affinity (kcal/mol)
O=C([CH]c1ccco1)NO	O=C([CH-]c1ccco1)NO	45.9
O=C(Cc1ccco1)[N]O	O=C(Cc1ccco1)[N-]O	61.2
[O]NC(=O)Cc1ccco1	O=C(Cc1ccco1)N[O-]	42.8